## Proton affinities (computed, gas phase, 298.15 K, ±2 kJ/mol)

### CC(=O)NCC(=O)OCN(C)C

ion formed	atom	proton affinity (kJ/mol)
CC(=O)NCC(=O)OC[NH+](C)C	N	983
CC(=[OH+])NCC(=O)OCN(C)C	O	896

### CC(=O)NCC(=O)OCOC(C)=O

ion formed	atom	proton affinity (kJ/mol)
CC(=O)OCOC(=O)CNC(C)=[OH+]	O	915
CC(=O)NCC(=O)OCOC(C)=[OH+]	O	888
CC(=O)NCC(=O)OC[OH+]C(C)=O	O	816

### CC(=O)NCC(=O)OCS

ion formed	atom	proton affinity (kJ/mol)
CC(=[OH+])NCC(=O)OCS	O	902
CC(=O)NCC(=O)OC[SH2+]	S	794

### CC(=O)NCC(=O)OCS(C)(=O)=O

ion formed	atom	proton affinity (kJ/mol)
CC(=[OH+])NCC(=O)OCS(C)(=O)=O	O	906
CC(=O)NCC(=O)OCS(C)(=O)=[OH+]	O	879

### CC(=O)NCC(=O)OC[N+](=O)[O-]

ion formed	atom	proton affinity (kJ/mol)
CC(=[OH+])NCC(=O)OC[N+](=O)[O-]	O	880

### CC(=O)NCOC(=O)CBr

ion formed	atom	proton affinity (kJ/mol)
CC(=[OH+])NCOC(=O)CBr	O	892

### CC(=O)NCOC(=O)CC#N

ion formed	atom	proton affinity (kJ/mol)
CC(=[OH+])NCOC(=O)CC#N	O	874
CC(=O)NCOC(=O)CC#[NH+]	N	785

### CC(=O)NCOC(=O)CC(F)(F)F

ion formed	atom	proton affinity (kJ/mol)
CC(=[OH+])NCOC(=O)CC(F)(F)F	O	884